## Proton affinities (computed, gas phase, 298.15 K, from a machine-learned potential, ±0.02 eV)

### C=CC=CC(=O)C(C)C

| ion formed | atom | proton affinity (eV) |
| --- | --- | --- |
| C=CC=CC(=[OH+])C(C)C | O | 9.121 |

### CC(=O)NC(=O)CC=O

| ion formed | atom | proton affinity (eV) |
| --- | --- | --- |
| CC(=[OH+])NC(=O)CC=O | O | 9.174 |
| CC(=O)NC(=[OH+])CC=O | O | 9.139 |

### NCC(O)C(O)C1CC1

| ion formed | atom | proton affinity (eV) |
| --- | --- | --- |
| [NH3+]CC(O)C(O)C1CC1 | N | 10.013 |

### NC(=O)C=S

| ion formed | atom | proton affinity (eV) |
| --- | --- | --- |
| NC(=[OH+])C=S | O | 8.764 |
| NC(=O)C=[SH+] | S | 8.180 |

### CC(=O)c1cscc1S

| ion formed | atom | proton affinity (eV) |
| --- | --- | --- |
| CC(=[OH+])c1cscc1S | O | 9.098 |